**Computed bonds broken and formed (isolated molecules, 298.15 K, bond dissociation enthalpies in kcal/mol, ±0.6 kcal/mol)**

COC(=O)c1cccc2cc(C)[nH]c12 + ClCl (chlorine) → COC(=O)Cl + Cc1cc2cccc(Cl)c2[nH]1; broken C-C in COC(=O)c1cccc2cc(C)[nH]c12 113.5, Cl-Cl in ClCl (chlorine) 57.8; formed C-Cl in COC(=O)Cl 86.0, C-Cl in Cc1cc2cccc(Cl)c2[nH]1 98.9; ΔH 171.3 - 184.9 = -13.6 kcal/mol

CC(Cl)Cc1ccccc1 + Cl (hydrogen chloride) → CC(Cl)(Cl)Cc1ccccc1 + [H][H] (hydrogen); broken C-H in CC(Cl)Cc1ccccc1 96.5, Cl-H in Cl (hydrogen chloride) 103.0; formed C-Cl in CC(Cl)(Cl)Cc1ccccc1 79.4, H-H in [H][H] (hydrogen) 104.1; ΔH 199.5 - 183.5 = 16.0 kcal/mol